Isomers (computed, isolated molecules, 298.15 K)

C15H15NO (±0.03 eV)

isomer: relative enthalpy (eV)
CCC(=O)Nc1cccc(-c2ccccc2)c1: 0.000
Cc1cccc(NC(=O)Cc2ccccc2)c1: 0.030
CC(=O)Cc1cccc(-c2ccc(N)cc2)c1: 0.338
CC(C)(CC#N)c1ccc2c(O)cccc2c1: 0.382
Cc1ccc(C(=N)COc2ccccc2)cc1: 1.253
C1=C[C@H](c2ccco2)[C@@H](c2ccncc2)CC1: 1.763
COC/C=C/C=C/C=C/c1ccc(C#N)cc1: 2.719
C=CC/C=C\OCC(=C)c1ccc(C#N)cc1: 3.017

C16H12BrN5O2 (±0.015 eV)

CC(=O)Nc1ccc(/N=C\Oc2cc3nc(Br)ccc3nn2)cc1: 0.000
CC(=O)Nc1ccc(/N=C/Oc2cc3nc(Br)ccc3nn2)cc1: 0.076

C10H15N5OS (±0.012 eV)

O=C(Cc1nnsn1)[C@]12CCCN[C@H]1CCN2: 0.000
O=C(Cc1nnsn1)[C@]12CCCN[C@@H]1CCN2: 0.183

C8H15NS (±0.009 eV)

C1CC[C@H]2NCC[C@H]2SC1: 0.000
C1CC[C@H]2NCC[C@@H]2SC1: 0.114

C5H7NO4 (±0.009 eV)

C[C@H]1C[C@H]([N+](=O)[O-])OC1=O: 0.000
C[C@H]1C[C@@H]([N+](=O)[O-])OC1=O: 0.051

C8H9F2NO2 (±0.01 eV)

C#CN1[C@H](F)C[C@@H](C(=O)OC)[C@H]1F: 0.000
C#CN1[C@H](F)C[C@H](C(=O)OC)[C@H]1F: 0.026
C#CN1[C@@H](F)C[C@H](C(=O)OC)[C@H]1F: 0.057
C#CN1[C@@H](F)C[C@@H](C(=O)OC)[C@H]1F: 0.087

C10H13NO (±0.01 eV)

N#C[C@H]1CC[C@H](C2CCC2)C1=O: 0.000
N#C[C@H]1CC[C@@H](C2CCC2)C1=O: 0.010

C12H15F3N2O4S (±0.014 eV)

N[C@H](CCO)c1cc(S(=O)(=O)C/C=N\O)ccc1C(F)(F)F: 0.000
N[C@H](CCO)c1cc(S(=O)(=O)C/C=N/O)ccc1C(F)(F)F: 0.093